Relaxed molecules, computed positions (Å). Atoms in no particular order

{"atoms": ["C", "H", "C", "C", "H", "O", "O", "O", "C", "H", "H", "H", "N", "O", "H", "H", "H", "C", "H", "O", "H", "C", "H", "C"],
 "positions": [[-2.539, 2.3, 0.175], [3.539, 1.919, 0.481], [0.106, -1.517, -0.45], [0.125, -0.199, 0.296], [3.828, 0.81, -0.872], [2.426, 0.171, 0.521], [-1.065, 0.487, -0.065], [-1.263, -2.48, 1.26], [3.631, 0.875, 0.195], [4.415, 0.388, 0.762], [-2.447, -3.686, -0.566], [-1.561, -2.93, -1.842], [-1.67, -3.125, -0.866], [1.328, 1.521, -0.904], [0.012, -1.334, -1.521], [-2.378, 2.654, -0.842], [0.147, -0.377, 1.368], [-1.298, 1.615, 0.649], [-2.76, 3.137, 0.826], [-0.575, 1.984, 1.535], [-3.37, 1.599, 0.159], [1.336, 0.624, -0.106], [1.046, -2.038, -0.27], [-1.014, -2.398, 0.075]]}

Bonds of each atom but hydrogen, with their lengths:
C1: H16 1.089, C18 1.495, H19 1.083, H21 1.087
C3: C4 1.515, H15 1.091, H23 1.090, C24 1.519
C4: C3 1.515, O7 1.420, H17 1.087, C22 1.518
O6: C9 1.433, C22 1.337
O7: C4 1.420, C18 1.355
O8: C24 1.214
C9: H2 1.086, H5 1.087, O6 1.433, H10 1.083
N13: H11 1.004, H12 1.001, C24 1.358
O14: C22 1.201
C18: C1 1.495, O7 1.355, O20 1.202
O20: C18 1.202
C22: C4 1.518, O6 1.337, O14 1.201
C24: C3 1.519, O8 1.214, N13 1.358

Double bonds: O8=C24, O14=C22, C18=O20

SMILES: COC(=O)[C@H](CC(N)=O)OC(C)=O

Atoms in the order of the SMILES: C9, O6, C22, O14, C4, C3, C24, N13, O8, O7, C18, C1, O20

---

{"atoms": ["N", "C", "C", "H", "H", "H", "C", "H", "H", "C", "H", "C", "C", "C", "H", "H", "C", "C", "H", "C", "C", "C", "H", "H", "H", "H", "H", "O", "H"],
 "positions": [[-2.353, -1.248, -0.133], [-0.985, -1.781, -0.051], [1.196, 0.757, -1.862], [1.546, -1.974, 0.845], [1.076, 1.512, -2.622], [-0.801, 0.451, 1.428], [-2.536, 0.424, 2.663], [4.483, 2.596, -2.672], [3.15, 1.787, -3.52], [3.484, 2.192, -2.563], [-0.934, -2.83, -0.321], [-3.817, 0.139, 2.429], [0.087, 0.007, -1.461], [0.187, -0.974, -0.485], [-2.306, -0.255, -0.344], [-4.604, 0.693, 2.921], [-1.362, -0.268, 2.032], [2.553, -0.483, -0.302], [2.801, 2.984, -2.247], [1.444, -1.212, 0.084], [2.433, 0.512, -1.277], [-1.733, -1.454, 1.19], [3.523, -0.658, 0.14], [-0.867, 0.198, -1.935], [-0.672, -0.591, 2.818], [-4.108, -0.642, 1.741], [-2.173, -2.282, 1.733], [3.577, 1.177, -1.583], [-2.294, 1.224, 3.354]]}

Bonds of each atom but hydrogen, with their lengths:
N1: C2 1.470, H15 1.016, C22 1.476
C2: N1 1.470, H11 1.084, C14 1.488, C22 1.485
C3: H5 1.078, C13 1.398, C21 1.390
C7: C12 1.333, C17 1.502, H29 1.084
C10: H8 1.083, H9 1.092, H19 1.093, O28 1.414
C12: C7 1.333, H16 1.081, H26 1.081
C13: C3 1.398, C14 1.387, H24 1.082
C14: C2 1.488, C13 1.387, C20 1.400
C17: H6 1.094, C7 1.502, C22 1.501, H25 1.095
C18: C20 1.382, C21 1.398, H23 1.080
C20: H4 1.082, C14 1.400, C18 1.382
C21: C3 1.390, C18 1.398, O28 1.358
C22: N1 1.476, C2 1.485, C17 1.501, H27 1.084
O28: C10 1.414, C21 1.358

Double bond: C7=C12
Aromatic bonds: C3:C13, C3:C21, C13:C14, C14:C20, C18:C20, C18:C21

SMILES: C=CC[C@H]1N[C@H]1c1ccc(OC)cc1

Atoms in the order of the SMILES: C12, C7, C17, C22, N1, C2, C14, C13, C3, C21, O28, C10, C18, C20

---

{"atoms": ["C", "C", "C", "C", "C", "H", "H", "H", "H", "C", "C", "H", "C", "H", "H", "C", "H", "H", "H", "H", "H", "C", "C", "C", "O", "H", "F", "C"],
 "positions": [[-0.293, 0.166, -0.269], [1.023, 0.802, 1.66], [0.32, -3.668, -1.591], [0.944, -2.503, -2.279], [0.657, -0.134, 0.712], [0.501, 4.75, 1.706], [0.992, -0.447, -2.671], [-1.428, -0.402, -1.955], [-1.6, 1.685, -1.018], [0.44, 2.073, 1.65], [-1.326, -2.063, -0.657], [-1.385, -4.131, -0.286], [0.492, -1.256, -2.153], [1.112, -1.116, 0.729], [1.798, -2.718, -2.909], [-0.506, 2.391, 0.683], [-0.792, 4.166, 2.783], [1.057, -4.192, -0.977], [-0.97, 3.364, 0.651], [0.745, 4.74, 3.466], [1.754, 0.576, 2.423], [-0.683, -0.874, -1.304], [0.288, 4.216, 2.633], [-0.862, 1.43, -0.267], [0.863, 2.924, 2.622], [-2.197, -1.863, -0.044], [-0.065, -4.608, -2.566], [-0.878, -3.311, -0.779]]}

Bonds of each atom but hydrogen, with their lengths:
C1: C5 1.398, C22 1.518, C24 1.386
C2: C5 1.382, C10 1.398, H21 1.081
C3: C4 1.490, H18 1.093, F27 1.408, C28 1.491
C4: C3 1.490, C13 1.332, H15 1.083
C5: C1 1.398, C2 1.382, H14 1.082
C10: C2 1.398, C16 1.390, O25 1.359
C11: C22 1.499, H26 1.084, C28 1.332
C13: C4 1.332, H7 1.083, C22 1.499
C16: C10 1.390, H19 1.078, C24 1.397
C22: C1 1.518, H8 1.096, C11 1.499, C13 1.499
C23: H6 1.091, H17 1.092, H20 1.085, O25 1.414
C24: C1 1.386, H9 1.083, C16 1.397
O25: C10 1.359, C23 1.414
F27: C3 1.408
C28: C3 1.491, C11 1.332, H12 1.083

Double bonds: C4=C13, C11=C28
Aromatic bonds: C1:C5, C1:C24, C2:C5, C2:C10, C10:C16, C16:C24

SMILES: COc1ccc([C@@H]2C=C[C@@H](F)C=C2)cc1

Atoms in the order of the SMILES: C23, O25, C10, C16, C24, C1, C22, C11, C28, C3, F27, C4, C13, C5, C2

---

{"atoms": ["H", "O", "O", "H", "H", "C", "C", "C", "O", "H", "C", "C", "O", "H", "C", "H", "H", "O", "N", "H", "C", "H", "H", "C", "C", "C", "H", "C", "C", "H", "H"],
 "positions": [[3.097, 1.054, -0.084], [-2.033, 0.937, -1.326], [1.612, 2.213, 0.528], [0.234, 0.945, -2.112], [-1.481, 0.946, 0.714], [-2.968, 1.79, -0.657], [0.0, -1.461, -0.683], [0.812, 2.062, -0.377], [-0.595, -3.485, 3.5], [1.736, 1.854, -2.271], [1.687, -1.169, 1.008], [-0.566, 2.678, -0.309], [3.252, 0.36, -0.738], [1.3, -2.169, 2.883], [-1.616, 1.61, -0.134], [2.169, -0.569, -2.146], [-0.589, 3.368, 0.533], [-2.099, -3.765, 1.967], [-1.042, -3.308, 2.377], [-3.796, 1.276, -0.186], [1.215, -0.906, -0.275], [-1.687, -2.684, -0.123], [2.636, -0.759, 1.318], [-0.255, -2.482, 1.453], [-0.746, -2.252, 0.177], [1.15, 1.227, -1.594], [-0.381, -1.265, -1.677], [0.953, -1.959, 1.885], [1.986, -0.007, -1.228], [-0.774, 3.217, -1.235], [-3.209, 2.704, -1.186]]}

Bonds of each atom but hydrogen, with their lengths:
O2: C6 1.432, C15 1.431
O3: C8 1.217
C6: O2 1.432, C15 1.461, H20 1.082, H31 1.083
C7: C21 1.397, C25 1.386, H27 1.082
C8: O3 1.217, C12 1.511, C26 1.514
O9: N19 1.222
C11: C21 1.392, H23 1.079, C28 1.390
C12: C8 1.511, C15 1.508, H17 1.089, H30 1.091
O13: H1 0.966, C29 1.406
C15: O2 1.431, H5 1.085, C6 1.461, C12 1.508
O18: N19 1.222
N19: O9 1.222, O18 1.222, C24 1.468
C21: C7 1.397, C11 1.392, C29 1.520
C24: N19 1.468, C25 1.386, C28 1.385
C25: C7 1.386, H22 1.078, C24 1.386
C26: H4 1.089, C8 1.514, H10 1.093, C29 1.535
C28: C11 1.390, H14 1.077, C24 1.385
C29: O13 1.406, H16 1.092, C21 1.520, C26 1.535

Double bonds: O3=C8, O9=N19
Aromatic bonds: C7:C21, C7:C25, C11:C21, C11:C28, C24:C25, C24:C28

SMILES: O=C(C[C@H]1CO1)C[C@@H](O)c1ccc([N+](=O)[O-])cc1

Atoms in the order of the SMILES: O3, C8, C12, C15, C6, O2, C26, C29, O13, C21, C11, C28, C24, N19, O9, O18, C25, C7

---

{"atoms": ["C", "C", "C", "H", "H", "H", "F", "H", "O", "O", "C", "H", "H", "H", "C"],
 "positions": [[0.566, 1.602, -0.848], [0.182, -1.699, 0.563], [-0.003, 2.757, -0.519], [-0.344, 2.945, 0.49], [1.077, -1.875, 1.137], [-0.143, 3.543, -1.246], [2.128, 0.29, 0.31], [0.914, 1.395, -1.851], [-2.01, -2.272, -0.14], [0.191, -0.65, -0.344], [0.77, 0.513, 0.143], [-1.85, -1.496, -0.688], [0.377, 0.762, 1.13], [-0.954, -3.338, 1.251], [-0.899, -2.474, 0.611]]}

Bonds of each atom but hydrogen, with their lengths:
C1: C3 1.329, H8 1.082, C11 1.486
C2: H5 1.078, O10 1.387, C15 1.331
C3: C1 1.329, H4 1.082, H6 1.080
F7: C11 1.386
O9: H12 0.963, C15 1.356
O10: C2 1.387, C11 1.387
C11: C1 1.486, F7 1.386, O10 1.387, H13 1.091
C15: C2 1.331, O9 1.356, H14 1.077

Double bonds: C1=C3, C2=C15

SMILES: C=C[C@H](F)O/C=C\O

Atoms in the order of the SMILES: C3, C1, C11, F7, O10, C2, C15, O9

---

{"atoms": ["H", "H", "H", "H", "C", "C", "H", "H", "H", "C", "C", "O", "C", "O", "C", "C", "H", "H", "C", "H"],
 "positions": [[1.794, 1.407, -0.214], [-4.246, 1.25, 3.291], [-2.602, -1.098, 0.97], [-1.898, 1.365, 2.676], [-2.533, 0.596, 2.253], [3.053, -0.074, -1.735], [2.896, -1.364, -3.422], [4.562, -0.911, -2.966], [-2.118, 0.893, -0.543], [-1.879, -0.343, 1.283], [-3.82, 0.545, 2.594], [1.762, -0.324, -1.392], [1.153, 0.612, -0.562], [3.664, 0.895, -1.377], [-0.112, 0.49, -0.264], [-1.373, 0.397, 0.07], [-4.477, -0.21, 2.183], [-1.042, -0.855, 1.758], [3.578, -1.179, -2.596], [3.641, -2.092, -2.007]]}

Bonds of each atom but hydrogen, with their lengths:
C5: H4 1.083, C10 1.500, C11 1.332
C6: O12 1.359, O14 1.200, C19 1.496
C10: H3 1.091, C5 1.500, C16 1.508, H18 1.090
C11: H2 1.079, C5 1.332, H17 1.082
O12: C6 1.359, C13 1.391
C13: H1 1.079, O12 1.391, C15 1.305
O14: C6 1.200
C15: C13 1.305, C16 1.308
C16: H9 1.085, C10 1.508, C15 1.308
C19: C6 1.496, H7 1.087, H8 1.085, H20 1.088

Double bonds: C5=C11, C6=O14, C13=C15, C15=C16

SMILES: C=CCC=C=COC(C)=O

Atoms in the order of the SMILES: C11, C5, C10, C16, C15, C13, O12, C6, C19, O14

---

{"atoms": ["H", "C", "C", "C", "H", "H", "H", "H", "H", "H", "O", "C", "H", "C", "C", "C", "H", "C", "H", "H", "H", "C", "H", "H"],
 "positions": [[-2.312, 1.14, -2.65], [-0.402, 0.464, 0.98], [-0.507, -0.794, 1.408], [1.593, 2.525, -1.196], [0.062, 2.815, 0.276], [2.393, 2.558, -0.459], [-1.296, 0.076, -1.526], [-1.09, 3.109, -1.927], [-1.008, 1.267, 1.386], [1.646, -3.492, 1.659], [0.497, 0.825, 0.018], [0.677, -3.041, 1.808], [0.978, -1.671, 0.1], [-0.382, -3.28, 0.774], [-1.52, 1.057, -1.921], [-0.846, 2.133, -1.522], [1.852, 1.806, -1.97], [0.289, 2.116, -0.539], [0.364, -2.957, 2.838], [-1.217, -0.989, 2.2], [-1.405, -3.356, 1.111], [0.274, -1.924, 0.878], [1.493, 3.508, -1.653], [-0.134, -3.895, -0.077]]}

Bonds of each atom but hydrogen, with their lengths:
C2: C3 1.333, H9 1.085, O11 1.365
C3: C2 1.333, H20 1.081, C22 1.472
C4: H6 1.088, H17 1.088, C18 1.516, H23 1.089
O11: C2 1.365, C18 1.421
C12: H10 1.079, C14 1.499, H19 1.080, C22 1.508
C14: C12 1.499, H21 1.080, C22 1.510, H24 1.079
C15: H1 1.080, H7 1.081, C16 1.331
C16: H8 1.084, C15 1.331, C18 1.502
C18: C4 1.516, H5 1.097, O11 1.421, C16 1.502
C22: C3 1.472, C12 1.508, H13 1.079, C14 1.510

Double bonds: C2=C3, C15=C16

SMILES: C=C[C@H](C)O/C=C\C1CC1

Atoms in the order of the SMILES: C15, C16, C18, C4, O11, C2, C3, C22, C12, C14

---

{"atoms": ["C", "C", "H", "C", "H", "C", "H", "C", "C", "H", "H", "H", "H", "H", "C", "H", "C", "Br", "H", "C", "H", "O", "C", "C"],
 "positions": [[-1.314, -0.044, 1.925], [0.038, 1.801, -1.067], [-1.984, -3.119, 4.151], [-0.267, 0.708, -0.134], [0.19, -2.631, 0.351], [1.287, 1.46, -3.347], [-1.406, -1.446, 4.305], [0.653, 1.65, -2.217], [-0.882, -1.342, 1.676], [-1.888, 0.195, 2.807], [3.113, 2.137, -4.266], [3.231, 1.819, -2.514], [-0.277, 2.798, -0.777], [0.732, 1.24, -4.252], [-0.139, -1.616, 0.523], [-1.34, 1.975, 1.216], [-1.897, -2.163, 3.646], [3.489, -0.267, -3.846], [0.741, -0.83, -1.254], [0.163, -0.606, -0.367], [-2.891, -1.796, 3.386], [-1.124, -2.404, 2.485], [2.771, 1.513, -3.447], [-1.001, 0.967, 1.017]]}

Bonds of each atom but hydrogen, with their lengths:
C1: C9 1.390, H10 1.079, C24 1.394
C2: C4 1.469, C8 1.313, H13 1.085
C4: C2 1.469, C20 1.402, C24 1.389
C6: C8 1.310, H14 1.084, C23 1.488
C8: C2 1.313, C6 1.310
C9: C1 1.390, C15 1.399, O22 1.357
C15: H5 1.081, C9 1.399, C20 1.380
C17: H3 1.085, H7 1.091, H21 1.091, O22 1.415
Br18: C23 1.960
C20: C4 1.402, C15 1.380, H19 1.082
O22: C9 1.357, C17 1.415
C23: C6 1.488, H11 1.085, H12 1.084, Br18 1.960
C24: C1 1.394, C4 1.389, H16 1.082

Double bonds: C2=C8, C6=C8
Aromatic bonds: C1:C9, C1:C24, C4:C20, C4:C24, C9:C15, C15:C20

SMILES: COc1ccc(C=C=CCBr)cc1

Atoms in the order of the SMILES: C17, O22, C9, C15, C20, C4, C2, C8, C6, C23, Br18, C24, C1